Geometry of FC(F)(F)OCCCC1CC1, C7H11F3O, calculated (isolated molecules, Å, at the energy minimum):

22
C7H11F3O
H -0.12 0.96 2.44
H 1.05 0.16 -1.08
C -1.54 0.90 -0.71
H -1.52 1.45 -1.64
C -0.10 0.53 1.43
H -0.29 2.41 0.31
F 0.21 -1.80 -2.34
H -2.82 0.84 1.10
C 1.51 -0.42 -0.29
H -2.77 2.46 0.29
H 1.92 1.17 1.03
H 2.56 -0.58 -0.52
C -2.30 1.51 0.44
H -0.66 -0.40 1.48
C -0.80 1.46 0.47
O 0.86 -1.71 -0.21
C 0.86 -2.41 -1.34
H -1.57 -0.17 -0.81
F 2.10 -2.66 -1.80
F 0.27 -3.57 -1.12
H 1.81 -0.39 1.82
C 1.35 0.24 1.06

Rotational constants (GHz): 1.921, 0.608, 0.533